Conformers, computed (isolated molecules, atoms numbered as in the SMILES, hydrogens last, ±0.004 eV)

C[P@@](CC#C[C@@H]1CCCCCS1)[C@H]1CNCCC[C@@H](N)C1

conformer  shape                                                        relative energy (eV)
1          C1-P2-C3-C4 157°; C1-P2-C13-C14 -61°; C18-C19-N20-H49 -170°  0.000
2          C1-P2-C3-C4 -175°; C1-P2-C13-C14 64°; C18-C19-N20-H49 68°    0.031
3          C1-P2-C3-C4 52°; C1-P2-C13-C14 -157°; C18-C19-N20-H49 67°    0.036
4          C1-P2-C3-C4 -64°; C1-P2-C13-C14 65°; C18-C19-N20-H49 -169°   0.063
5          C1-P2-C3-C4 -71°; C1-P2-C13-C14 173°; C18-C19-N20-H49 -169°  0.086

C[P@@](CC#C[C@@H]1CCCCCS1)[C@H]1CNCCC[C@H](N)C1

conformer  shape                                                      relative energy (eV)
1          C1-P2-C3-C4 49°; C1-P2-C13-C14 61°; C18-C19-N20-H49 61°    0.000
2          C1-P2-C3-C4 53°; C1-P2-C13-C14 66°; C18-C19-N20-H49 -80°   0.035
3          C1-P2-C3-C4 165°; C1-P2-C13-C14 -45°; C18-C19-N20-H49 56°  0.181
4          C1-P2-C3-C4 31°; C1-P2-C13-C14 -53°; C18-C19-N20-H49 -61°  0.214
5          C1-P2-C3-C4 46°; C1-P2-C13-C14 -167°; C18-C19-N20-H49 57°  0.231

C[P@@](CC#C[C@H]1CCCCCS1)[C@@H]1CNCCC[C@@H](N)C1

conformer  shape                                                                                       relative energy (eV)
1          C1-P2-C3-C4 57°; C1-P2-C13-C14 -158°; C18-C19-N20-H49 66°                                   0.000
2          C1-P2-C3-C4 174°; C1-P2-C13-C14 85°; C18-C19-N20-H49 -58°                                   0.024
3          C1-P2-C3-C4 51°; C1-P2-C13-C14 -24°; C18-C19-N20-H49 55°; hydrogen bond N20-H···N15 2.13 Å  0.078
4          C1-P2-C3-C4 -174°; C1-P2-C13-C14 -157°; C18-C19-N20-H49 62°                                 0.102
5          C1-P2-C3-C4 -71°; C1-P2-C13-C14 -75°; C18-C19-N20-H49 -61°                                  0.120

O=C(Cc1ccc([N+](=O)[O-])cc1)OP(=O)(O)O

conformer  shape                                                                                                                           relative energy (eV)
1          O1-C2-C3-C4 108°; C2-C3-C4-C5 93°; C6-C7-N8-O9 -179°; O1-C2-O13-P14 -13°; C2-O13-P14-O15 171°; hydrogen bond O17-H···O1 1.91 Å  0.000
2          O1-C2-C3-C4 -111°; C2-C3-C4-C5 74°; C6-C7-N8-O9 0°; O1-C2-O13-P14 14°; C2-O13-P14-O15 76°; hydrogen bond O16-H···O1 2.05 Å      0.014
3          O1-C2-C3-C4 -102°; C2-C3-C4-C5 96°; C6-C7-N8-O9 0°; O1-C2-O13-P14 -5°; C2-O13-P14-O15 166°; hydrogen bond O17-H···O1 1.91 Å     0.014
4          O1-C2-C3-C4 2°; C2-C3-C4-C5 91°; C6-C7-N8-O9 179°; O1-C2-O13-P14 7°; C2-O13-P14-O15 -168°; hydrogen bond O16-H···O1 1.91 Å      0.020

CN(/C=C\[N+](=O)[O-])CC(N)=O

conformer  shape                                                                                                                         relative energy (eV)
1          C1-N2-C3-C4 -21°; C3-C4-N5-O6 -23°; C1-N2-C8-C9 83°; N2-C8-C9-N10 7°; C8-C9-N10-H19 -3°; hydrogen bond N10-H···O6 2.15 Å      0.000
2          C1-N2-C3-C4 -173°; C3-C4-N5-O6 160°; C1-N2-C8-C9 96°; N2-C8-C9-N10 131°; C8-C9-N10-H19 -20°; hydrogen bond N10-H···O7 2.26 Å  0.059
3          C1-N2-C3-C4 -174°; C3-C4-N5-O6 9°; C1-N2-C8-C9 67°; N2-C8-C9-N10 86°; C8-C9-N10-H19 -178°; hydrogen bond N10-H···O6 1.97 Å    0.068

CO[C@@H]1CC[C@@H]2COCC[C@@H]2[C@H](C(=O)O)C1

conformer  shape                                                                                                   relative energy (eV)
1          C1-O2-C3-C4 -170°; C11-C12-C13-O14 -111°; C12-C13-O15-H34 -179°; C5 on C6 axial; C12 on C11 equatorial  0.000
2          C1-O2-C3-C4 -80°; C11-C12-C13-O14 -108°; C12-C13-O15-H34 -178°; C5 on C6 axial; C12 on C11 equatorial   0.003
3          C1-O2-C3-C4 -169°; C11-C12-C13-O14 -3°; C12-C13-O15-H34 -178°; C5 on C6 axial; C12 on C11 equatorial    0.029
4          C1-O2-C3-C4 -79°; C11-C12-C13-O14 75°; C12-C13-O15-H34 178°; C5 on C6 axial; C12 on C11 equatorial      0.048
5          C1-O2-C3-C4 -155°; C11-C12-C13-O14 69°; C12-C13-O15-H34 178°; C5 on C6 axial; C12 on C11 equatorial     0.069